Enthalpies of isomers, computed (gas phase, 298.15 K):

**C8H12O2Si (±0.9 kJ/mol)**

isomer	ΔH relative to the lowest isomer listed (kJ/mol)
CC(=O)O/C=C/C=C/C=C\[SiH3]	6
CC(=O)O/C=C/C=C\C=C/[SiH3]	13
CC(=O)O/C=C/C=C/C=C/[SiH3]	0
CC(=O)O/C=C/C=C\C=C\[SiH3]	6

**C5H9NO2S (±1.7 kJ/mol)**

isomer	ΔH relative to the lowest isomer listed (kJ/mol)
COC(=O)N[C@H]1CCS1	0
NS(=O)(=O)[C@H]1C[C@@H]2C[C@@H]21	157
N[C@H]1[C@H](O)C[C@]2(O)S[C@H]12	44

**C16H23N3O (±4 kJ/mol)**

isomer	ΔH relative to the lowest isomer listed (kJ/mol)
ON[C@]1(/C=C/C2CCCCCC2)CCc2ccnnc21	250
COCC(C)(C)c1ncc2ccc(N(C)C)c(C)c2n1	0